## Computed conformers (gas phase, atoms numbered as in the SMILES, hydrogens last, machine-learned potential, ±0.4 kJ/mol)

### C[C@H]1C[C@H](N(C)C)N[C@H](S(C)(=O)=O)[C@H]1CN

conformer	shape	energy above the lowest (kJ/mol)
1	C3-C4-N5-C6 76°; N8-C9-S10-C11 -68°; C9-C14-C15-N16 44°; C14-C15-N16-H38 156°; C1 on C2 axial; N5 on C4 equatorial; S10 on C9 equatorial; C15 on C14 equatorial; hydrogen bond N16-H···O13 2.18 Å	0.0
2	C3-C4-N5-C6 168°; N8-C9-S10-C11 56°; C9-C14-C15-N16 42°; C14-C15-N16-H38 153°; C1 on C2 axial; N5 on C4 equatorial; S10 on C9 equatorial; C15 on C14 equatorial; hydrogen bond N16-H···O13 2.17 Å	1.2
3	C3-C4-N5-C6 173°; N8-C9-S10-C11 -85°; C9-C14-C15-N16 -57°; C14-C15-N16-H38 178°; C1 on C2 equatorial; N5 on C4 axial; S10 on C9 axial; C15 on C14 axial	1.2
4	C3-C4-N5-C6 172°; N8-C9-S10-C11 -87°; C9-C14-C15-N16 -64°; C14-C15-N16-H38 -47°; C1 on C2 equatorial; N5 on C4 axial; S10 on C9 axial; C15 on C14 axial	3.2
5	C3-C4-N5-C6 -66°; N8-C9-S10-C11 50°; C9-C14-C15-N16 174°; C14-C15-N16-H38 -176°; C1 on C2 axial; N5 on C4 equatorial; S10 on C9 equatorial; C15 on C14 equatorial	5.5

### C[C@H]1C[C@H](N(C)C)N[C@H](S(C)(=O)=O)[C@@H]1CN

conformer	shape	energy above the lowest (kJ/mol)
1	C3-C4-N5-C6 75°; N8-C9-S10-C11 180°; C9-C14-C15-N16 90°; C14-C15-N16-H38 -96°; C1 on C2 axial; N5 on C4 equatorial; S10 on C9 equatorial; C15 on C14 axial; hydrogen bond N16-H···O13 2.13 Å	0.0
2	C3-C4-N5-C6 -52°; N8-C9-S10-C11 -50°; C9-C14-C15-N16 103°; C14-C15-N16-H38 -50°; C1 on C2 axial; N5 on C4 equatorial; S10 on C9 equatorial; C15 on C14 axial; hydrogen bond N16-H···O13 2.29 Å	1.3
3	C3-C4-N5-C6 76°; N8-C9-S10-C11 -49°; C9-C14-C15-N16 -65°; C14-C15-N16-H38 173°; C1 on C2 axial; N5 on C4 equatorial; S10 on C9 equatorial; C15 on C14 axial	1.5
4	C3-C4-N5-C6 166°; N8-C9-S10-C11 -50°; C9-C14-C15-N16 -58°; C14-C15-N16-H38 -89°; C1 on C2 axial; N5 on C4 equatorial; S10 on C9 equatorial; C15 on C14 axial	5.0
5	C3-C4-N5-C6 172°; N8-C9-S10-C11 135°; C9-C14-C15-N16 56°; C14-C15-N16-H38 179°; hydrogen bond N8-H···O12 2.27 Å	6.3

### C[C@H]1C[C@H](N(C)C)N[C@@H](S(C)(=O)=O)[C@H]1CN

conformer	shape	energy above the lowest (kJ/mol)
1	C3-C4-N5-C6 -179°; N8-C9-S10-C11 52°; C9-C14-C15-N16 66°; C14-C15-N16-H38 -171°; C1 on C2 equatorial; N5 on C4 axial; S10 on C9 equatorial; C15 on C14 axial	0.0
2	C3-C4-N5-C6 48°; N8-C9-S10-C11 -58°; C9-C14-C15-N16 -55°; C14-C15-N16-H38 92°; C1 on C2 axial; N5 on C4 equatorial; S10 on C9 axial; C15 on C14 equatorial; hydrogen bond N16-H···O12 2.20 Å	3.2
3	C3-C4-N5-C6 58°; N8-C9-S10-C11 -176°; C9-C14-C15-N16 65°; C14-C15-N16-H38 -175°; C1 on C2 equatorial; N5 on C4 axial; S10 on C9 equatorial; C15 on C14 axial	3.3
4	C3-C4-N5-C6 171°; N8-C9-S10-C11 -68°; C9-C14-C15-N16 -157°; C14-C15-N16-H38 -86°; C1 on C2 equatorial; N5 on C4 axial; S10 on C9 equatorial; C15 on C14 axial	4.4
5	C3-C4-N5-C6 -65°; N8-C9-S10-C11 -57°; C9-C14-C15-N16 -54°; C14-C15-N16-H38 93°; C1 on C2 axial; N5 on C4 equatorial; S10 on C9 axial; C15 on C14 equatorial; hydrogen bond N16-H···O12 2.20 Å	4.8

### Brc1ccc(Cc2ccccc2)nn1

conformer	shape	energy above the lowest (kJ/mol)
1	C4-C5-C6-C7 -62°; C5-C6-C7-C8 -66°	0.0
2	C4-C5-C6-C7 -74°; C5-C6-C7-C8 -62°	0.1
3	C4-C5-C6-C7 -76°; C5-C6-C7-C8 -70°	0.3

### COCC[SiH2]S(C)(=O)=O

conformer	shape	energy above the lowest (kJ/mol)
1	C1-O2-C3-C4 168°; O2-C3-C4-Si5 -47°; C3-C4-Si5-S6 -53°; C4-Si5-S6-C7 -167°	0.0
2	C1-O2-C3-C4 -175°; O2-C3-C4-Si5 39°; C3-C4-Si5-S6 161°; C4-Si5-S6-C7 -178°	0.9
3	C1-O2-C3-C4 -178°; O2-C3-C4-Si5 -42°; C3-C4-Si5-S6 -49°; C4-Si5-S6-C7 94°	1.3
4	C1-O2-C3-C4 -80°; O2-C3-C4-Si5 -56°; C3-C4-Si5-S6 78°; C4-Si5-S6-C7 -90°	3.8
5	C1-O2-C3-C4 176°; O2-C3-C4-Si5 171°; C3-C4-Si5-S6 54°; C4-Si5-S6-C7 173°	7.6

### N#CBCC(F)(F)F

conformer	shape	energy above the lowest (kJ/mol)
1	C2-B3-C4-C5 180°; B3-C4-C5-F6 -60°	0.0
2	C2-B3-C4-C5 1°; B3-C4-C5-F6 180°	3.8

11
N#CBCC(F)(F)F conformer 1, 0.0 kJ/mol
N -0.743 3.203 1.340
C -0.232 2.248 0.923
B 0.433 0.983 0.365
C -0.485 -0.211 -0.042
C 0.243 -1.403 -0.587
F 0.944 -1.090 -1.684
F 1.108 -1.900 0.307
F -0.592 -2.392 -0.921
H 1.611 0.965 0.267
H -1.211 0.125 -0.788
H -1.077 -0.527 0.820

11
N#CBCC(F)(F)F conformer 2, 3.8 kJ/mol
N 2.463 1.080 -1.375
C 1.816 0.262 -0.866
B 0.994 -0.844 -0.200
C -0.441 -0.629 0.373
C -1.045 0.739 0.245
F -2.274 0.786 0.772
F -1.150 1.112 -1.036
F -0.310 1.663 0.873
H 1.490 -1.917 -0.120
H -0.428 -0.901 1.432
H -1.115 -1.349 -0.099